Bond lengths and angles (computed, isolated molecules, atoms numbered as in the SMILES, hydrogens last):

FC(F)(F)O[C@H]1CCS[C@@H]2C[C@H]2C1:

bond: length (Å)
F1-C2: 1.342
C2-F3: 1.341
C2-F4: 1.320
C2-O5: 1.332
O5-C6: 1.453
C6-C7: 1.536
C7-C8: 1.540
C8-S9: 1.830
S9-C10: 1.767
C10-C11: 1.506
C11-C12: 1.499
C12-C13: 1.498
C13-C6: 1.527
C12-C10: 1.498
C6-H14: 1.092
C7-H15: 1.090
C7-H16: 1.090
C8-H17: 1.089
C8-H18: 1.091
C10-H19: 1.082
C11-H20: 1.080
C11-H21: 1.079
C12-H22: 1.084
C13-H23: 1.091
C13-H24: 1.091

angle: value (degrees)
F1-C2-F3: 106.1
F1-C2-F4: 108.2
F1-C2-O5: 112.9
F3-C2-F4: 108.2
F3-C2-O5: 112.7
F4-C2-O5: 108.7
C2-O5-C6: 115.7
O5-C6-C7: 107.5
O5-C6-C13: 106.4
C7-C6-C13: 117.5
C6-C7-C8: 116.1
C7-C8-S9: 116.6
C8-S9-C10: 95.4
S9-C10-C11: 129.8

FC(F)(F)O[C@H]1CCS[C@H]2CNC[C@H]12:

bond: length (Å)
F1-C2: 1.321
C2-F3: 1.342
C2-F4: 1.341
C2-O5: 1.332
O5-C6: 1.452
C6-C7: 1.521
C7-C8: 1.525
C8-S9: 1.812
S9-C10: 1.796
C10-C11: 1.521
C11-N12: 1.476
N12-C13: 1.478
C13-C14: 1.525
C14-C6: 1.506
C14-C10: 1.525
C6-H15: 1.093
C7-H16: 1.091
C7-H17: 1.091
C8-H18: 1.088
C8-H19: 1.092
C10-H20: 1.095
C11-H21: 1.094
C11-H22: 1.089
N12-H23: 1.007
C13-H24: 1.093
C13-H25: 1.088
C14-H26: 1.094

angle: value (degrees)
F1-C2-F3: 108.3
F1-C2-F4: 108.1
F1-C2-O5: 108.7
F3-C2-F4: 106.1
F3-C2-O5: 112.8
F4-C2-O5: 112.7
C2-O5-C6: 115.7
O5-C6-C7: 108.2
O5-C6-C14: 107.8
C7-C6-C14: 112.0
C6-C7-C8: 112.7
C7-C8-S9: 113.3
C8-S9-C10: 95.1
S9-C10-C11: 115.5

FC(F)(F)O[C@H]1CCS[C@@H]2CNC[C@H]21:

bond: length (Å)
F1-C2: 1.342
C2-F3: 1.321
C2-F4: 1.341
C2-O5: 1.333
O5-C6: 1.453
C6-C7: 1.530
C7-C8: 1.523
C8-S9: 1.826
S9-C10: 1.811
C10-C11: 1.544
C11-N12: 1.478
N12-C13: 1.466
C13-C14: 1.528
C14-C6: 1.519
C14-C10: 1.524
C6-H15: 1.090
C7-H16: 1.090
C7-H17: 1.090
C8-H18: 1.090
C8-H19: 1.088
C10-H20: 1.091
C11-H21: 1.089
C11-H22: 1.089
N12-H23: 1.011
C13-H24: 1.091
C13-H25: 1.088
C14-H26: 1.095

angle: value (degrees)
F1-C2-F3: 108.2
F1-C2-F4: 106.1
F1-C2-O5: 112.9
F3-C2-F4: 108.2
F3-C2-O5: 108.6
F4-C2-O5: 112.6
C2-O5-C6: 115.6
O5-C6-C7: 106.5
O5-C6-C14: 110.0
C7-C6-C14: 111.5
C6-C7-C8: 112.8
C7-C8-S9: 112.2
C8-S9-C10: 98.1
S9-C10-C11: 114.7